Distorted molecules: calculated forces (hartree/bohr, ±0.00018) and positions (bohr); atoms in the order of the SMILES, hydrogens last

[N-]=[N+]=NC(=O)/C=C\Br

Energy above the relaxed shape: 0.0083 hartree

10
forces, positions
N -0.0394 -0.0446 0.0205 3.302 4.587 -4.115
N 0.0623 0.0723 -0.0374 1.909 3.029 -3.464
N -0.0150 -0.0247 0.0219 0.376 1.393 -2.963
C -0.0648 -0.0352 -0.0470 0.654 0.661 -0.293
O 0.0447 0.0256 0.0408 2.094 1.573 1.087
C 0.0116 -0.0074 0.0255 -1.301 -1.311 0.245
C -0.0072 0.0035 -0.0181 -1.660 -2.441 2.519
Br 0.0007 0.0002 -0.0002 0.009 -1.731 5.532
H -0.0013 0.0028 -0.0051 -2.427 -2.013 -1.292
H 0.0083 0.0074 -0.0008 -3.117 -3.899 2.727

O=CC[C@H](Cl)CCC(=O)O

Energy above the relaxed shape: 0.0120 hartree

19
forces, positions
O -0.0082 -0.0019 -0.0025 -1.410 5.313 0.842
C 0.0142 -0.0061 -0.0019 -3.365 4.435 0.031
C 0.0213 -0.0154 0.0245 -3.509 2.187 -1.697
C -0.0408 -0.0243 -0.0206 -0.935 0.898 -1.935
Cl 0.0011 0.0082 0.0098 -1.172 -1.286 -4.673
C 0.0084 -0.0477 0.0105 -0.190 -0.544 0.326
C -0.0152 -0.0150 0.0264 2.468 -1.713 0.071
C -0.0133 0.0240 -0.0291 3.274 -3.193 2.436
O 0.0087 -0.0078 0.0068 1.909 -3.571 4.207
O -0.0068 -0.0165 0.0376 5.709 -3.930 2.214
H -0.0123 0.0111 0.0062 -5.186 5.218 0.497
H -0.0002 0.0029 0.0004 -4.886 0.823 -0.971
H -0.0089 0.0092 -0.0237 -4.176 2.786 -3.475
H 0.0257 0.0265 -0.0104 0.461 2.159 -2.477
H 0.0001 0.0048 0.0081 -0.236 0.693 1.938
H 0.0081 0.0215 -0.0040 -1.506 -2.184 0.701
H 0.0195 0.0225 -0.0046 3.859 -0.327 -0.219
H -0.0051 -0.0054 -0.0102 2.656 -3.010 -1.480
H 0.0033 0.0094 -0.0236 5.998 -4.812 3.855